Electron affinities of radicals, calculated (gas phase, 298.15 K, ±2 kJ/mol)

radical,anion,electron affinity (kJ/mol)
CC(=O)[CH]N(C)C=O,CC(=O)[CH-]N(C)C=O,191
[CH2]C(=O)OCN(C)C=O,[CH2-]C(=O)OCN(C)C=O,223
[CH2]C(=O)CN(C)C=O,[CH2-]C(=O)CN(C)C=O,224
CC(C)CN(C=O)C[O],CC(C)CN(C=O)C[O-],263